Vibrations, computed (gas phase, harmonic)

C#C[C@@H](N1CC[C@@H](OCOC)C1)N(C1CCCC1)[Si](C)(C)C, C17H32N2O2Si

Vibrational wavenumbers, cm⁻¹: 13, 23, 27, 35, 54, 57, 71, 76, 100, 103, 108, 130, 136, 151, 153, 164, 165, 193, 203, 210, 218, 222, 227, 238, 252, 260, 277, 328, 344, 376, 399, 427, 443, 466, 490, 504, 610, 613, 629, 641, 646, 660, 675, 679, 688, 693, 718, 751, 769, 775, 796, 808, 830, 859, 862, 878, 880, 901, 915, 926, 955, 960, 974, 977, 983, 996, 1005, 1030, 1067, 1085, 1102, 1111, 1124, 1130, 1141, 1146, 1183, 1186, 1190, 1206, 1209, 1219, 1220, 1246, 1251, 1255, 1269, 1280, 1281, 1284, 1293, 1302, 1320, 1327, 1335, 1341, 1342, 1343, 1348, 1357, 1375, 1377, 1405, 1410, 1431, 1436, 1456, 1462, 1464, 1469, 1473, 1478, 1482, 1484, 1490, 1497, 1500, 1502, 1510, 1516, 1522, 1525, 1526, 2156, 2966, 2970, 3012, 3023, 3024, 3025, 3026, 3032, 3046, 3050, 3051, 3055, 3065, 3065, 3076, 3082, 3085, 3087, 3090, 3100, 3102, 3103, 3106, 3108, 3111, 3116, 3119, 3119, 3123, 3123, 3149, 3457
Zero-point energy: 297.1 kcal/mol
Entropy at 298.15 K (vibrations below 60 cm^-1 counted as 60): 732.7 J/(mol K)
Rotational constants (GHz): 0.339, 0.159, 0.148

C#C[C@@H](N1CC[C@H](OCOC)C1)N(C1CCCC1)[Si](C)(C)C, C17H32N2O2Si

Vibrational wavenumbers, cm⁻¹: 21, 28, 36, 45, 48, 60, 72, 93, 101, 111, 115, 129, 135, 139, 142, 161, 184, 188, 204, 208, 214, 217, 239, 242, 255, 272, 284, 338, 342, 366, 387, 409, 430, 472, 483, 524, 622, 624, 629, 643, 644, 663, 679, 688, 689, 692, 747, 764, 771, 784, 798, 822, 832, 860, 862, 876, 882, 893, 896, 905, 952, 955, 974, 977, 994, 995, 1002, 1012, 1065, 1086, 1092, 1110, 1117, 1134, 1142, 1155, 1177, 1185, 1189, 1196, 1211, 1219, 1232, 1248, 1250, 1259, 1266, 1283, 1285, 1290, 1293, 1306, 1311, 1332, 1333, 1339, 1340, 1345, 1350, 1353, 1370, 1382, 1402, 1412, 1429, 1435, 1455, 1462, 1464, 1467, 1474, 1478, 1481, 1489, 1491, 1497, 1498, 1500, 1508, 1514, 1522, 1526, 1528, 2154, 2947, 2957, 3003, 3012, 3024, 3025, 3026, 3027, 3036, 3046, 3050, 3054, 3064, 3072, 3075, 3083, 3084, 3086, 3088, 3098, 3099, 3100, 3104, 3111, 3113, 3120, 3123, 3132, 3132, 3135, 3148, 3454
Zero-point energy: 297.2 kcal/mol
Entropy at 298.15 K (vibrations below 60 cm^-1 counted as 60): 729.3 J/(mol K)
Rotational constants (GHz): 0.332, 0.181, 0.161

C[C@@H]1CC[C@@H]2CNCN[C@]21F, C8H15FN2

Vibrational wavenumbers, cm⁻¹: 94, 140, 197, 204, 231, 263, 283, 340, 377, 408, 474, 508, 548, 566, 630, 651, 709, 792, 812, 815, 879, 908, 925, 950, 981, 997, 1013, 1032, 1062, 1102, 1116, 1135, 1156, 1171, 1208, 1228, 1248, 1264, 1284, 1292, 1315, 1337, 1339, 1355, 1365, 1397, 1402, 1417, 1426, 1485, 1492, 1496, 1506, 1507, 1510, 1514, 1520, 3028, 3034, 3036, 3052, 3054, 3060, 3070, 3101, 3103, 3105, 3113, 3121, 3128, 3511, 3519
Zero-point energy: 146.4 kcal/mol
Entropy at 298.15 K (vibrations below 60 cm^-1 counted as 60): 399.6 J/(mol K)
Rotational constants (GHz): 1.873, 1.037, 0.797

CC(C)(C)c1ccc(B(O)O)o1, C8H13BO3

Vibrational wavenumbers, cm⁻¹: 38, 64, 91, 110, 175, 199, 227, 269, 286, 290, 332, 336, 365, 419, 426, 510, 511, 570, 573, 613, 620, 697, 725, 815, 840, 884, 943, 950, 960, 966, 971, 1013, 1033, 1040, 1054, 1054, 1152, 1167, 1224, 1248, 1260, 1317, 1365, 1381, 1398, 1403, 1428, 1447, 1485, 1494, 1496, 1508, 1509, 1523, 1582, 1636, 3032, 3033, 3037, 3109, 3111, 3115, 3116, 3121, 3124, 3257, 3271, 3864, 3867
Zero-point energy: 130.2 kcal/mol
Entropy at 298.15 K (vibrations below 60 cm^-1 counted as 60): 459.6 J/(mol K)
Rotational constants (GHz): 1.981, 0.520, 0.453

C[Si](C)(C)[C@@H](Br)CCOc1ccccc1, C12H19BrOSi

Vibrational wavenumbers, cm⁻¹: 19, 29, 34, 43, 85, 101, 131, 141, 151, 157, 162, 181, 201, 210, 224, 240, 255, 291, 363, 419, 431, 443, 515, 547, 605, 622, 631, 682, 701, 703, 705, 739, 764, 765, 786, 806, 831, 864, 865, 880, 897, 900, 950, 977, 996, 1014, 1045, 1068, 1081, 1104, 1116, 1159, 1170, 1194, 1206, 1259, 1281, 1289, 1290, 1297, 1322, 1333, 1359, 1390, 1421, 1456, 1459, 1461, 1464, 1469, 1472, 1478, 1492, 1518, 1537, 1637, 1653, 3018, 3027, 3029, 3030, 3031, 3071, 3081, 3094, 3108, 3109, 3111, 3114, 3120, 3125, 3183, 3190, 3203, 3211, 3221
Zero-point energy: 176.7 kcal/mol
Entropy at 298.15 K (vibrations below 60 cm^-1 counted as 60): 583.2 J/(mol K)
Rotational constants (GHz): 0.761, 0.183, 0.166

CO[C@@H]1CN(C)CCO1, C6H13NO2

Vibrational wavenumbers, cm⁻¹: 94, 132, 169, 180, 247, 265, 309, 336, 386, 430, 438, 522, 561, 626, 830, 889, 935, 984, 1056, 1068, 1081, 1106, 1113, 1145, 1177, 1179, 1187, 1197, 1227, 1254, 1284, 1308, 1328, 1346, 1386, 1401, 1419, 1440, 1461, 1483, 1488, 1495, 1497, 1500, 1505, 1513, 1522, 2936, 2940, 2950, 2957, 3008, 3017, 3075, 3076, 3095, 3102, 3119, 3124, 3153
Zero-point energy: 123.0 kcal/mol
Entropy at 298.15 K (vibrations below 60 cm^-1 counted as 60): 387.0 J/(mol K)
Rotational constants (GHz): 3.295, 1.110, 0.877